# Computed enthalpies of homolysis (gas phase, 298.15 K, some bonds left out, from a machine-learned potential, ±0.02 eV)

## NCC(=O)c1cccc(C(F)(F)F)c1

bond: radicals formed; enthalpy of homolysis (eV)
- C-F: NCC(=O)c1cccc([C](F)F)c1 + fluorine atom, [F]; 5.164
- C-H: NCC(=O)c1cc[c]c(C(F)(F)F)c1 + hydrogen atom, [H]; 4.956
- C-H: NCC(=O)c1c[c]cc(C(F)(F)F)c1 + hydrogen atom, [H]; 4.916
- C-H: NCC(=O)c1[c]c(C(F)(F)F)ccc1 + hydrogen atom, [H]; 4.899
- C-H: NCC(=O)c1[c]ccc(C(F)(F)F)c1 + hydrogen atom, [H]; 4.865
- C-C: NCC(=O)c1c[c]ccc1 + F[C](F)F; 4.762
- N-H: [NH]CC(=O)c1cccc(C(F)(F)F)c1 + hydrogen atom, [H]; 4.361
- C-C: NC[C]=O + FC(F)(F)c1c[c]ccc1; 4.222
- C-N: amino radical, [NH2] + [CH2]C(=O)c1cccc(C(F)(F)F)c1; 3.492
- C-C: [CH2]N + O=[C]c1cccc(C(F)(F)F)c1; 3.386
- C-H: N[CH]C(=O)c1cccc(C(F)(F)F)c1 + hydrogen atom, [H]; 3.243

## CC(=O)c1ccnc(Cl)c1

- C-H: CC(=O)c1[c]cnc(Cl)c1 + hydrogen atom, [H]; 4.935
- C-H: CC(=O)c1[c]c(Cl)ncc1 + hydrogen atom, [H]; 4.929
- C-H: CC(=O)c1c[c]nc(Cl)c1 + hydrogen atom, [H]; 4.716
- C-H: [CH2]C(=O)c1ccnc(Cl)c1 + hydrogen atom, [H]; 4.182
- C-C: acetyl radical, C[C]=O + Clc1c[c]ccn1; 4.167
- C-Cl: CC(=O)c1c[c]ncc1 + chlorine atom, [Cl]; 4.021
- C-C: methyl radical, [CH3] + O=[C]c1ccnc(Cl)c1; 3.755

## CCC1CSC(OC(F)(F)F)SC1

- C-F: CCC1CSC(O[C](F)F)SC1 + fluorine atom, [F]; 5.490
- C-H: [CH2]CC1CSC(OC(F)(F)F)SC1 + hydrogen atom, [H]; 4.374
- C-H: C[CH]C1CSC(OC(F)(F)F)SC1 + hydrogen atom, [H]; 4.268
- C-H: CC[C]1CSC(OC(F)(F)F)SC1 + hydrogen atom, [H]; 4.231
- C-O: CCC1CSC([O])SC1 + F[C](F)F; 4.149
- C-H: CCC1[CH]SC(OC(F)(F)F)SC1 + hydrogen atom, [H]; 4.101
- C-H: CCC1CS[C](OC(F)(F)F)SC1 + hydrogen atom, [H]; 3.950
- C-C: methyl radical, [CH3] + [CH2]C1CSC(OC(F)(F)F)SC1; 3.880
- C-C: ethyl radical, [CH2]C + FC(F)(F)OC1SC[CH]CS1; 3.715
- C-O: CCC1CS[CH]SC1 + [O]C(F)(F)F; 3.656

## COc1ccc(C2=CCC2)cc1

- C-C: COc1cc[c]cc1 + [C]1=CCC1; 5.264
- C-H: COc1c[c]c(C2=CCC2)cc1 + hydrogen atom, [H]; 4.894
- C-H: COc1[c]cc(C2=CCC2)cc1 + hydrogen atom, [H]; 4.879
- C-H: COc1ccc(C2=[C]CC2)cc1 + hydrogen atom, [H]; 4.839
- C-O: methoxy radical, C[O] + [c]1ccc(C2=CCC2)cc1; 4.424
- C-H: [CH2]Oc1ccc(C2=CCC2)cc1 + hydrogen atom, [H]; 4.230
- C-H: COc1ccc(C2=CC[CH]2)cc1 + hydrogen atom, [H]; 3.992
- C-H: COc1ccc(C2=C[CH]C2)cc1 + hydrogen atom, [H]; 3.744
- C-O: methyl radical, [CH3] + [O]c1ccc(C2=CCC2)cc1; 2.648

## CN(C)CC(=O)OCN

- N-H: CN(C)CC(=O)OC[NH] + hydrogen atom, [H]; 4.487
- C-O: CN(C)C[C]=O + NC[O]; 4.209
- C-H: CN(C)CC(=O)O[CH]N + hydrogen atom, [H]; 4.190
- C-H: [CH2]N(C)CC(=O)OCN + hydrogen atom, [H]; 4.024
- C-N: [CH2]OC(=O)CN(C)C + amino radical, [NH2]; 3.927
- C-C: [CH2]N(C)C + NCO[C]=O; 3.570
- C-H: CN(C)[CH]C(=O)OCN + hydrogen atom, [H]; 3.532
- C-N: methyl radical, [CH3] + C[N]CC(=O)OCN; 3.413
- C-N: C[N]C + [CH2]C(=O)OCN; 3.223

## Nc1ccc(-c2cc(C3CCC3)no2)cc1

- C-C: Nc1cc[c]cc1 + [c]1cc(C2CCC2)no1; 5.538
- C-H: Nc1ccc(-c2[c]c(C3CCC3)no2)cc1 + hydrogen atom, [H]; 5.217
- C-H: Nc1[c]cc(-c2cc(C3CCC3)no2)cc1 + hydrogen atom, [H]; 4.921
- C-H: Nc1c[c]c(-c2cc(C3CCC3)no2)cc1 + hydrogen atom, [H]; 4.888
- C-C: Nc1ccc(-c2c[c]no2)cc1 + [CH]1CCC1; 4.776
- C-N: amino radical, [NH2] + [c]1ccc(-c2cc(C3CCC3)no2)cc1; 4.559
- C-H: Nc1ccc(-c2cc(C3[CH]CC3)no2)cc1 + hydrogen atom, [H]; 4.367
- C-H: Nc1ccc(-c2cc(C3C[CH]C3)no2)cc1 + hydrogen atom, [H]; 4.347
- C-H: Nc1ccc(-c2cc([C]3CCC3)no2)cc1 + hydrogen atom, [H]; 3.909
- N-H: [NH]c1ccc(-c2cc(C3CCC3)no2)cc1 + hydrogen atom, [H]; 3.900

## O=P(O)(O)OC=CC1CO1

- O-P: O=[P](O)OC=CC1CO1 + hydroxyl radical, [OH]; 5.446
- O-H: [O]P(=O)(O)OC=CC1CO1 + hydrogen atom, [H]; 5.034
- C-C: [CH]=COP(=O)(O)O + [CH]1CO1; 4.924
- C-H: O=P(O)(O)OC=[C]C1CO1 + hydrogen atom, [H]; 4.911
- C-H: O=P(O)(O)O[C]=CC1CO1 + hydrogen atom, [H]; 4.779
- C-O: [O]P(=O)(O)O + [CH]=CC1CO1; 4.687
- C-H: O=P(O)(O)OC=CC1[CH]O1 + hydrogen atom, [H]; 4.558
- C-H: O=P(O)(O)OC=C[C]1CO1 + hydrogen atom, [H]; 4.262
- O-P: O=[P](O)O + [O]C=CC1CO1; 3.891

## Cc1cc(N(C)C2(Br)CC(Br)C(S)(CN)S2)cc(S(N)(=O)=O)c1

- C-H: Cc1cc(N(C)C2(Br)CC(Br)C(S)(CN)S2)[c]c(S(N)(=O)=O)c1 + hydrogen atom, [H]; 4.983
- C-H: Cc1[c]c(S(N)(=O)=O)cc(N(C)C2(Br)CC(Br)C(S)(CN)S2)c1 + hydrogen atom, [H]; 4.978
- C-H: Cc1[c]c(N(C)C2(Br)CC(Br)C(S)(CN)S2)cc(S(N)(=O)=O)c1 + hydrogen atom, [H]; 4.912
- N-H: Cc1cc(N(C)C2(Br)CC(Br)C(S)(CN)S2)cc(S([NH])(=O)=O)c1 + hydrogen atom, [H]; 4.587
- C-C: methyl radical, [CH3] + CN(c1c[c]cc(S(N)(=O)=O)c1)C1(Br)CC(Br)C(S)(CN)S1; 4.520
- N-H: Cc1cc(N(C)C2(Br)CC(Br)C(S)(C[NH])S2)cc(S(N)(=O)=O)c1 + hydrogen atom, [H]; 4.412
- C-H: Cc1cc(N(C)C2(Br)C[C](Br)C(S)(CN)S2)cc(S(N)(=O)=O)c1 + hydrogen atom, [H]; 4.173
- C-N: Cc1c[c]cc(S(N)(=O)=O)c1 + C[N]C1(Br)CC(Br)C(S)(CN)S1; 4.109
- C-H: [CH2]N(c1cc(C)cc(S(N)(=O)=O)c1)C1(Br)CC(Br)C(S)(CN)S1 + hydrogen atom, [H]; 4.065
- C-H: Cc1cc(N(C)C2(Br)CC(Br)C(S)([CH]N)S2)cc(S(N)(=O)=O)c1 + hydrogen atom, [H]; 4.058
- C-H: [CH2]c1cc(N(C)C2(Br)CC(Br)C(S)(CN)S2)cc(S(N)(=O)=O)c1 + hydrogen atom, [H]; 3.911
- C-N: [CH2]C1(S)SC(Br)(N(C)c2cc(C)cc(S(N)(=O)=O)c2)CC1Br + amino radical, [NH2]; 3.793
- C-S: Cc1c[c]cc(N(C)C2(Br)CC(Br)C(S)(CN)S2)c1 + N[S](=O)=O; 3.662
- S-H: Cc1cc(N(C)C2(Br)CC(Br)C([S])(CN)S2)cc(S(N)(=O)=O)c1 + hydrogen atom, [H]; 3.639
- N-S: Cc1cc(N(C)C2(Br)CC(Br)C(S)(CN)S2)cc([S](=O)=O)c1 + amino radical, [NH2]; 3.309
- C-C: Cc1cc(N(C)C2(Br)CC(Br)[C](S)S2)cc(S(N)(=O)=O)c1 + [CH2]N; 3.101
- C-N: Cc1cc([N]C2(Br)CC(Br)C(S)(CN)S2)cc(S(N)(=O)=O)c1 + methyl radical, [CH3]; 3.100
- C-Br: Cc1cc(N(C)C2(Br)C[CH]C(S)(CN)S2)cc(S(N)(=O)=O)c1 + bromine atom, [Br]; 2.961
- C-N: C[N]c1cc(C)cc(S(N)(=O)=O)c1 + NCC1(S)S[C](Br)CC1Br; 2.954
- C-S: Cc1cc(N(C)C2(Br)CC(Br)[C](CN)S2)cc(S(N)(=O)=O)c1 + sulfanyl radical, [SH]; 2.839
- C-Br: Cc1cc(N(C)[C]2CC(Br)C(S)(CN)S2)cc(S(N)(=O)=O)c1 + bromine atom, [Br]; 2.654